Isomers of C3H8BNO2, computed (isolated molecules, 298.15 K, machine-learned potential, ±0.3 kcal/mol)

isomer: enthalpy above the lowest of these (kcal/mol)
C/C(N)=C/B(O)O: 0.0
NC/C=C\B(O)O: 12.2
CB(C)C[N+](=O)[O-]: 126.7